Torsional energies (calculated, gas phase, the rest relaxed at each angle, atoms numbered as in the SMILES, hydrogens last, ±0.1 kcal/mol)

CC(C)(C)/C=C/P:

C1-C2-C5-C6 angle (degrees),energy (kcal/mol)
0,0.0
15,0.3
30,1.0
45,1.7
60,2.0
75,1.7
90,1.0
105,0.3
120,0.0
135,0.2
150,0.9
165,1.7
180,2.0
195,1.7
210,0.9
225,0.2
240,0.0
255,0.3
270,1.0
285,1.7
300,2.0
315,1.7
330,1.0
345,0.3

CC#CC(=O)CC=O:

C3-C4-C6-C7 angle (degrees),energy (kcal/mol)
0,1.4
15,1.2
30,0.9
45,0.6
60,0.4
75,0.3
90,0.2
105,0.1
120,0.0
135,0.1
150,0.1
165,0.1
180,0.0
195,0.1
210,0.1
225,0.1
240,0.0
255,0.1
270,0.2
285,0.3
300,0.4
315,0.6
330,0.9
345,1.2

O=C[C@@H]1C=CCC1:

O1-C2-C3-C4 angle (degrees),energy (kcal/mol)
0,1.0
15,1.3
30,1.7
45,2.1
60,2.1
75,1.5
90,0.7
105,0.1
120,0.0
135,0.3
150,0.8
165,1.4
180,1.7
195,1.5
210,1.0
225,0.5
240,0.2
255,0.3
270,0.6
285,1.2
300,1.6
315,1.7
330,1.5
345,1.1

FCCc1ccccc1:

F1-C2-C3-C4 angle (degrees),energy (kcal/mol)
0,6.0
15,5.3
30,3.4
45,1.6
60,0.6
75,0.7
90,1.8
105,3.2
120,3.6
135,3.1
150,1.7
165,0.5
180,0.0
195,0.5
210,1.7
225,3.1
240,3.6
255,3.2
270,1.8
285,0.7
300,0.6
315,1.6
330,3.4
345,5.3